Computed positions (Å), relaxed molecules. Atoms in the order of the SMILES, hydrogens last

Positions:
N1 2.462 1.919 1.956
C2 2.571 1.265 1.008
C3 2.650 0.438 -0.211
O4 2.019 1.043 -1.308
Si5 0.432 1.517 -1.287
C6 -0.609 0.234 -0.449
C7 -1.047 -0.907 -1.138
C8 -1.787 -1.896 -0.503
C9 -2.082 -1.733 0.840
F10 -2.795 -2.683 1.459
C11 -1.672 -0.628 1.563
C12 -0.935 0.352 0.909
H13 2.202 -0.532 0.020
H14 3.698 0.284 -0.461
H15 0.296 2.788 -0.553
H16 0.083 1.665 -2.706
H17 -0.816 -1.024 -2.189
H18 -2.134 -2.775 -1.026
H19 -1.927 -0.548 2.610
H20 -0.609 1.219 1.468

Bonds of each atom but hydrogen, with their lengths:
N1: C2 1.157
C2: N1 1.157, C3 1.475
C3: C2 1.475, O4 1.403, H13 1.093, H14 1.088
O4: C3 1.403, Si5 1.656
Si5: O4 1.656, C6 1.853, H15 1.474, H16 1.469
C6: Si5 1.853, C7 1.403, C12 1.402
C7: C6 1.403, C8 1.389, H17 1.082
C8: C7 1.389, C9 1.385, H18 1.080
C9: C8 1.385, F10 1.339, C11 1.383
F10: C9 1.339
C11: C9 1.383, C12 1.390, H19 1.081
C12: C6 1.402, C11 1.390, H20 1.082

Triple bond: N1#C2
Aromatic bonds: C6:C7, C6:C12, C7:C8, C8:C9, C9:C11, C11:C12

SMILES: N#CCO[SiH2]c1ccc(F)cc1

---

Positions:
O1 1.591 1.418 1.738
C2 1.433 0.746 0.754
O3 2.392 0.000 0.194
C4 0.117 0.671 0.007
O5 -0.813 1.522 0.617
C6 -0.385 -0.770 -0.029
C7 -1.521 -0.973 -0.998
F8 -1.868 -2.266 -1.041
F9 -1.165 -0.619 -2.243
F10 -2.610 -0.279 -0.685
H11 3.191 0.120 0.725
H12 0.314 1.003 -1.018
H13 -0.362 1.931 1.366
H14 -0.730 -1.065 0.961
H15 0.414 -1.437 -0.345

Bonds of each atom but hydrogen, with their lengths:
O1: C2 1.202
C2: O1 1.202, O3 1.338, C4 1.515
O3: C2 1.338, H11 0.967
C4: C2 1.515, O5 1.400, C6 1.526, H12 1.095
O5: C4 1.400, H13 0.965
C6: C4 1.526, C7 1.507, H14 1.089, H15 1.088
C7: C6 1.507, F8 1.339, F9 1.342, F10 1.329
F8: C7 1.339
F9: C7 1.342
F10: C7 1.329

Double bond: O1=C2

C4 [C@H]: H12, O5, C6 anticlockwise seen from C2

SMILES: O=C(O)[C@H](O)CC(F)(F)F